Relaxed molecules, computed positions (Å). Atoms in no particular order

atom	x (Å)	y (Å)	z (Å)
H1	-1.864	1.185	1.271
C2	0.059	-1.498	-1.428
H3	2.500	0.034	2.546
H4	2.082	-1.238	0.077
C5	-1.100	-1.503	-2.449
H6	-1.398	-1.073	0.125
C7	0.635	0.311	1.522
C8	-0.074	0.601	0.171
C9	-0.766	-0.511	-0.567
H10	0.358	-2.446	-0.983
H11	0.870	2.458	1.833
C12	0.129	1.680	2.025
H13	2.628	0.875	1.000
H14	0.624	1.116	-0.499
H15	0.118	-0.504	2.038
H16	-1.181	2.571	0.397
H17	-0.202	1.753	3.057
H18	0.937	-1.000	-1.850
C19	-0.941	1.643	0.914
H20	-2.645	0.003	-1.738
C21	-1.576	-0.167	-1.841
H22	-0.848	-1.524	-3.506
C23	2.120	0.057	1.525
O24	2.468	-1.197	0.956
H25	-1.128	0.682	-2.359
H26	-1.804	-2.306	-2.236

Bonds of each atom but hydrogen, with their lengths:
C2: C5 1.545, C9 1.548, H10 1.089, H18 1.094
C5: C2 1.545, C21 1.543, H22 1.087, H26 1.089
C7: C8 1.553, C12 1.544, H15 1.094, C23 1.507
C8: C7 1.553, C9 1.503, H14 1.096, C19 1.546
C9: C2 1.548, H6 1.093, C8 1.503, C21 1.548
C12: C7 1.544, H11 1.091, H17 1.086, C19 1.543
C19: H1 1.090, C8 1.546, C12 1.543, H16 1.089
C21: C5 1.543, C9 1.548, H20 1.087, H25 1.091
C23: H3 1.090, C7 1.507, H13 1.097, O24 1.420
O24: H4 0.961, C23 1.420

SMILES: OC[C@H]1CC[C@@H]1C1CCC1

Atoms in the order of the SMILES: O24, C23, C7, C12, C19, C8, C9, C21, C5, C2


atom	x (Å)	y (Å)	z (Å)
H1	0.092	0.191	3.147
H2	0.774	1.583	2.301
H3	1.268	0.738	-3.413
C4	0.748	-0.899	-2.039
C5	0.532	-0.487	0.524
H6	-1.284	1.135	-0.834
H7	0.418	-1.543	-2.844
C8	1.252	0.434	-2.373
C9	0.151	-1.226	-0.722
C10	-0.581	0.406	1.095
N11	-0.657	-2.220	-0.771
H12	-0.137	2.208	-0.019
H13	0.803	-1.228	1.277
H14	-0.899	1.624	2.858
O15	-1.175	-2.526	0.495
C16	-0.973	1.523	0.136
H17	-1.720	-3.294	0.307
H18	1.189	1.231	-1.646
O19	2.153	-0.618	-2.037
H20	1.423	0.111	0.322
H21	-1.800	2.103	0.546
H22	-1.453	-0.226	1.265
C23	-0.129	0.983	2.429

Bonds of each atom but hydrogen, with their lengths:
C4: H7 1.082, C8 1.464, C9 1.483, O19 1.433
C5: C9 1.498, C10 1.537, H13 1.091, H20 1.092
C8: H3 1.084, C4 1.464, H18 1.081, O19 1.425
C9: C4 1.483, C5 1.498, N11 1.282
C10: C5 1.537, C16 1.523, H22 1.090, C23 1.522
N11: C9 1.282, O15 1.402
O15: N11 1.402, H17 0.960
C16: H6 1.090, C10 1.523, H12 1.092, H21 1.090
O19: C4 1.433, C8 1.425
C23: H1 1.092, H2 1.092, C10 1.522, H14 1.090

Double bond: C9=N11

SMILES: CC(C)C/C(=N\O)[C@H]1CO1

Atoms in the order of the SMILES: C23, C10, C16, C5, C9, N11, O15, C4, C8, O19


atom	x (Å)	y (Å)	z (Å)
S1	-0.488	0.813	1.396
C2	-0.340	2.515	1.975
C3	0.574	-2.070	-2.213
H4	-0.823	2.553	2.949
C5	-1.094	-2.456	0.837
H6	0.707	2.006	-0.294
C7	0.344	1.000	-0.126
H8	1.132	0.449	-1.952
C9	-0.488	-1.929	-0.064
H10	0.703	2.798	2.086
C11	0.231	-1.322	-1.144
H12	1.116	-1.630	-3.038
H13	-0.849	3.199	1.301
H14	-1.629	-2.898	1.640
H15	0.316	-3.116	-2.268
C16	0.589	0.091	-1.087

Bonds of each atom but hydrogen, with their lengths:
S1: C2 1.804, C7 1.745
C2: S1 1.804, H4 1.088, H10 1.086, H13 1.087
C3: C11 1.349, H12 1.081, H15 1.079
C5: C9 1.207, H14 1.061
C7: S1 1.745, H6 1.083, C16 1.345
C9: C5 1.207, C11 1.432
C11: C3 1.349, C9 1.432, C16 1.459
C16: C7 1.345, H8 1.082, C11 1.459

Double bonds: C3=C11, C7=C16
Triple bond: C5#C9

SMILES: C#CC(=C)/C=C\SC

Atoms in the order of the SMILES: C5, C9, C11, C3, C16, C7, S1, C2